## Geometry, calculated (isolated molecules, Å, at the energy minimum)

### CNC(=O)OCC1CC1, C6H11NO2

Rotational constants (GHz): 4.203, 0.837, 0.781

20
CNC(=O)OCC1CC1 C6H11NO2
H -3.1112 0.6147 2.9523
O -0.9975 0.2536 -0.7537
H -0.0759 0.4473 -2.5304
H -1.4177 1.1240 3.0109
H 1.9048 -2.2749 0.1969
H -2.8714 0.2646 0.5797
H -2.6387 2.2164 2.3532
H 0.8552 1.0775 -1.1524
C -0.9154 0.7353 0.5071
H 2.8911 -1.8712 -2.0852
C 2.4444 -1.0378 -1.5663
N -2.0989 0.5679 1.1424
C 1.8541 -1.2752 -0.2053
C -2.3356 1.1718 2.4337
C 0.2294 0.2588 -1.5034
H 1.9224 -0.4776 0.5184
H 0.4193 -1.9028 -1.7680
C 0.9515 -1.0439 -1.3831
O 0.0718 1.2356 0.9982
H 2.9184 -0.0838 -1.7448

### CNC(=O)OCC=O, C4H7NO3

Rotational constants (GHz): 4.326, 1.274, 1.204

15
CNC(=O)OCC=O C4H7NO3
H 2.2658 1.6199 -0.9490
O 0.6392 -0.3321 -1.1427
O -1.1917 0.1547 0.1040
H 0.0984 1.8173 1.0580
O -0.3763 -2.1667 1.2929
H -2.8141 -1.0076 -0.1624
H -1.5685 -1.2131 -1.4092
H -1.5867 -3.2247 0.0786
C 0.0856 0.3613 -0.3229
C 1.9940 1.7969 0.0866
N 0.5971 1.4636 0.2629
H 2.1382 2.8485 0.3170
H 2.6434 1.1951 0.7226
C -1.7407 -1.0637 -0.3423
C -1.1837 -2.2494 0.4057

### CNC(=O)OCF, C3H6FNO2

Rotational constants (GHz): 7.185, 1.429, 1.337

13
CNC(=O)OCF C3H6FNO2
H -0.1075 2.1485 1.9314
O -0.3170 -1.2861 -0.3429
O 0.1906 0.7833 -1.1526
F -2.0891 -1.3478 -1.7330
H 0.1364 -0.4292 1.7339
C 0.7377 1.6094 1.5049
H -0.2186 -1.1090 -2.3806
C -0.7592 -1.6504 -1.6113
H 1.1005 2.1574 0.6415
H 1.5312 1.5431 2.2450
C 0.0844 0.0232 -0.2238
N 0.3601 0.2849 1.0666
H -0.6493 -2.7273 -1.6790

### CNC(=O)OCN(C)C, C5H12N2O2

Rotational constants (GHz): 3.445, 0.874, 0.832

21
CNC(=O)OCN(C)C C5H12N2O2
H 2.3716 -2.0016 0.6685
C 1.7245 -1.2395 0.2375
H -0.9611 -3.1955 -0.1557
H 1.3709 -0.5902 1.0492
C -0.1210 -1.0118 -1.2855
N 0.6341 -1.8889 -0.4706
H -1.9522 1.5798 0.7423
N -1.1721 2.0112 0.2843
C -0.7875 3.3666 0.6039
O -0.8971 -0.0307 -0.5330
H -0.2455 3.7820 -0.2399
C -0.1813 -2.6971 0.4179
H 0.5324 -0.4672 -1.9594
H -1.6807 3.9597 0.7803
C -0.3685 1.2118 -0.4533
O 0.6634 1.5662 -0.9796
H -0.6552 -2.1058 1.2108
H -0.8726 -1.5766 -1.8294
H -0.1458 3.4171 1.4840
H 2.3004 -0.6319 -0.4555
H 0.4434 -3.4575 0.8832

### COC(=O)CNC(=O)OCC(C)(C)C, C9H17NO4

Rotational constants (GHz): 1.284, 0.341, 0.307

31
COC(=O)CNC(=O)OCC(C)(C)C C9H17NO4
H -0.3724 0.9159 -0.5633
H 2.7447 3.1980 4.0351
H 2.2166 -0.9760 2.5839
H -0.6900 -1.3304 2.1654
H -0.7332 1.6688 -2.1153
H 0.6722 -1.7799 -1.7760
O 1.6690 -1.1331 0.1586
H -0.9031 -2.6069 -1.8625
C -0.3824 -1.7146 -1.5153
C 1.1942 -0.6981 2.8264
H 0.1580 -0.6457 -3.9372
O 2.0031 1.4228 3.4327
H 2.0985 3.2024 2.3698
N 0.2916 -1.3973 1.9569
C -0.2932 0.7891 -1.6431
H -3.0313 -1.2804 -2.0717
H -1.3417 0.2647 -4.1252
C -1.0181 -0.4675 -2.1187
C -0.8888 -0.5971 -3.6345
H 0.9815 3.2039 3.7453
H 0.7652 0.7515 -1.9012
H -2.6069 -0.3195 -0.6504
H -1.3928 -1.4940 -3.9986
C 1.0635 0.8084 2.7071
C 0.5810 -1.3859 0.6183
C -2.4923 -0.3948 -1.7307
O -0.5093 -1.7351 -0.0848
O 0.2200 1.3764 2.0641
H -2.9583 0.4807 -2.1841
C 1.9465 2.8546 3.3879
H 1.0081 -0.9809 3.8611

### COC(=O)CNC(=O)OCC(C)=O, C7H11NO5

Rotational constants (GHz): 1.465, 0.428, 0.369

24
COC(=O)CNC(=O)OCC(C)=O C7H11NO5
H -2.2521 -1.4996 -2.5853
O 3.2171 -2.1590 1.5809
O -0.3021 -0.5654 1.6375
H -3.8630 -0.8206 -2.9515
H -2.4464 0.6490 0.9852
N -0.5971 1.5801 0.9226
C 2.6725 -1.1639 1.1617
H 3.1241 0.3945 2.5376
O 1.4090 0.9156 1.6302
O -0.6462 0.3134 -1.5503
C 0.1337 0.5375 1.4102
O -2.8850 0.1287 -1.4659
H -0.0570 2.3309 0.5292
C -1.8575 1.2653 0.3106
H 2.9096 0.0756 -0.5588
C -1.6966 0.5175 -0.9998
C 2.4667 -0.8860 -0.2978
H -2.3806 0.0265 -3.4779
H 1.4043 -0.8183 -0.5313
H 2.9243 -1.6820 -0.8763
H -2.4151 2.1809 0.1245
C 2.2344 -0.1143 2.1734
H 1.7364 -0.6169 2.9979
C -2.8334 -0.5900 -2.7064